Bond strengths (computed, isolated molecules, 298.15 K, ±2 kJ/mol)

O=C(NCC(=O)C1CCCC(CNc2cnon2)C1)c1nnon1:

{"bond": "C-C", "radicals_formed": "[CH2]NC(=O)c1nnon1 + O=[C]C1CCCC(CNc2cnon2)C1", "bond_dissociation_enthalpy_kj_per_mol": 321}
{"bond": "C-N", "radicals_formed": "[CH2]C1CCCC(C(=O)CNC(=O)c2nnon2)C1 + [NH]c1cnon1", "bond_dissociation_enthalpy_kj_per_mol": 326}
{"bond": "C-C", "radicals_formed": "O=C(NCC(=O)C1C[CH]CCC1)c1nnon1 + [CH2]Nc1cnon1", "bond_dissociation_enthalpy_kj_per_mol": 344}
{"bond": "C-H", "radicals_formed": "O=C(N[CH]C(=O)C1CCCC(CNc2cnon2)C1)c1nnon1 + [H]", "bond_dissociation_enthalpy_kj_per_mol": 346}
{"bond": "C-C", "radicals_formed": "O=[C]CNC(=O)c1nnon1 + [CH]1CCCC(CNc2cnon2)C1", "bond_dissociation_enthalpy_kj_per_mol": 361}
{"bond": "C-H", "radicals_formed": "O=C(CNC(=O)c1nnon1)[C]1CCCC(CNc2cnon2)C1 + [H]", "bond_dissociation_enthalpy_kj_per_mol": 367}
{"bond": "N-H", "radicals_formed": "O=C(NCC(=O)C1CCCC(C[N]c2cnon2)C1)c1nnon1 + [H]", "bond_dissociation_enthalpy_kj_per_mol": 379}
{"bond": "C-H", "radicals_formed": "O=C(NCC(=O)C1CCCC([CH]Nc2cnon2)C1)c1nnon1 + [H]", "bond_dissociation_enthalpy_kj_per_mol": 389}
{"bond": "C-N", "radicals_formed": "[NH]C(=O)c1nnon1 + [CH2]C(=O)C1CCCC(CNc2cnon2)C1", "bond_dissociation_enthalpy_kj_per_mol": 399}
{"bond": "C-H", "radicals_formed": "O=C(NCC(=O)C1CCC[C](CNc2cnon2)C1)c1nnon1 + [H]", "bond_dissociation_enthalpy_kj_per_mol": 410}
{"bond": "C-H", "radicals_formed": "O=C(NCC(=O)C1[CH]CCC(CNc2cnon2)C1)c1nnon1 + [H]", "bond_dissociation_enthalpy_kj_per_mol": 414}
{"bond": "C-H", "radicals_formed": "O=C(NCC(=O)C1C[CH]CC(CNc2cnon2)C1)c1nnon1 + [H]", "bond_dissociation_enthalpy_kj_per_mol": 415}
{"bond": "C-H", "radicals_formed": "O=C(NCC(=O)C1CC[CH]C(CNc2cnon2)C1)c1nnon1 + [H]", "bond_dissociation_enthalpy_kj_per_mol": 418}
{"bond": "C-H", "radicals_formed": "O=C(NCC(=O)C1[CH]C(CNc2cnon2)CCC1)c1nnon1 + [H]", "bond_dissociation_enthalpy_kj_per_mol": 418}
{"bond": "C-N", "radicals_formed": "O=[C]c1nnon1 + [NH]CC(=O)C1CCCC(CNc2cnon2)C1", "bond_dissociation_enthalpy_kj_per_mol": 431}
{"bond": "C-N", "radicals_formed": "[NH]CC1CCCC(C(=O)CNC(=O)c2nnon2)C1 + [c]1cnon1", "bond_dissociation_enthalpy_kj_per_mol": 454}
{"bond": "C-C", "radicals_formed": "O=[C]NCC(=O)C1CCCC(CNc2cnon2)C1 + [c]1nnon1", "bond_dissociation_enthalpy_kj_per_mol": 455}
{"bond": "N-H", "radicals_formed": "O=C([N]CC(=O)C1CCCC(CNc2cnon2)C1)c1nnon1 + [H]", "bond_dissociation_enthalpy_kj_per_mol": 463}
{"bond": "C-H", "radicals_formed": "O=C(NCC(=O)C1CCCC(CNc2[c]non2)C1)c1nnon1 + [H]", "bond_dissociation_enthalpy_kj_per_mol": 498}

CC(C)(C)C=NCCCl:

{"bond": "C-C", "radicals_formed": "[CH3] + C[C](C)C=NCCCl", "bond_dissociation_enthalpy_kj_per_mol": 314}
{"bond": "C-N", "radicals_formed": "CC(C)(C)C=[N] + [CH2]CCl", "bond_dissociation_enthalpy_kj_per_mol": 315}
{"bond": "C-C", "radicals_formed": "[CH2]N=CC(C)(C)C + [CH2]Cl", "bond_dissociation_enthalpy_kj_per_mol": 329}
{"bond": "C-Cl", "radicals_formed": "[CH2]CN=CC(C)(C)C + [Cl]", "bond_dissociation_enthalpy_kj_per_mol": 360}
{"bond": "C-H", "radicals_formed": "CC(C)(C)C=N[CH]CCl + [H]", "bond_dissociation_enthalpy_kj_per_mol": 368}
{"bond": "C-C", "radicals_formed": "C[C](C)C + [CH]=NCCCl", "bond_dissociation_enthalpy_kj_per_mol": 373}
{"bond": "C-H", "radicals_formed": "CC(C)(C)[C]=NCCCl + [H]", "bond_dissociation_enthalpy_kj_per_mol": 409}
{"bond": "C-H", "radicals_formed": "CC(C)(C)C=NC[CH]Cl + [H]", "bond_dissociation_enthalpy_kj_per_mol": 413}
{"bond": "C-H", "radicals_formed": "[CH2]C(C)(C)C=NCCCl + [H]", "bond_dissociation_enthalpy_kj_per_mol": 428}

[SiH3]C=CCBr:

{"bond": "C-Br", "radicals_formed": "[CH2]C=C[SiH3] + [Br]", "bond_dissociation_enthalpy_kj_per_mol": 232}
{"bond": "C-H", "radicals_formed": "[SiH3]C=C[CH]Br + [H]", "bond_dissociation_enthalpy_kj_per_mol": 355}
{"bond": "Si-H", "radicals_formed": "[SiH2]C=CCBr + [H]", "bond_dissociation_enthalpy_kj_per_mol": 377}
{"bond": "C-Si", "radicals_formed": "[SiH3] + [CH]=CCBr", "bond_dissociation_enthalpy_kj_per_mol": 410}
{"bond": "C-C", "radicals_formed": "[CH]=C[SiH3] + [CH2]Br", "bond_dissociation_enthalpy_kj_per_mol": 410}
{"bond": "C-H", "radicals_formed": "[SiH3][C]=CCBr + [H]", "bond_dissociation_enthalpy_kj_per_mol": 435}
{"bond": "C-H", "radicals_formed": "[SiH3]C=[C]CBr + [H]", "bond_dissociation_enthalpy_kj_per_mol": 438}